Calculated reaction thermochemistry (isolated molecules, 298.15 K, ±3 kJ/mol)

reaction	type	reaction enthalpy (kJ/mol)	ΔG (kJ/mol)
CC(=O)OCN=CCc1ccccc1 + [H][H] (hydrogen) = CC(=O)OCNCCc1ccccc1	hydrogenation of the C=N bond	-105	-68
CC(=O)OCN=CCc1ccccc1 + ClCl (chlorine) = CC(=O)OC(Cl)N=CCc1ccccc1 + Cl (hydrogen chloride)	chlorination of a saturated carbon	-121	-118
CC(=O)OCN=CCc1ccccc1 + C (methane) = CC=NCOC(C)=O + Cc1ccccc1 (toluene)	exchange of groups with methane	11	-4
CC(=O)OCN=CCc1ccccc1 + O (water) = CC(=O)O (acetic acid) + OCN=CCc1ccccc1	hydrolysis of the C(=O)-O bond	13	4
CC(=O)OCN=CCc1ccccc1 + ClCl (chlorine) = O=C(CCl)OCN=CCc1ccccc1 + Cl (hydrogen chloride)	chlorination of a saturated carbon	-97	-92
CC(=O)OCN=CCc1ccccc1 + O[N+](=O)[O-] (nitric acid) = CC(=O)OCN=CCc1ccccc1[N+](=O)[O-] + O (water)	nitration of the aromatic ring with nitric acid	-120	-112
CC(=O)OCN=CCc1ccccc1 + O[N+](=O)[O-] (nitric acid) = CC(=O)OCN=CCc1cccc([N+](=O)[O-])c1 + O (water)	nitration of the aromatic ring with nitric acid	-129	-122
CC(=O)OCN=CCc1ccccc1 + ClCl (chlorine) = CC(=O)OCN=CCc1ccc(Cl)cc1 + Cl (hydrogen chloride)	chlorination of the aromatic ring	-121	-118
CC(C)(C)CC=NCBr + N (ammonia) = CC(C)(C)CC=NCN + Br (hydrogen bromide)	exchange of bromine for amino	7	8
CC(C)(C)CC=NCBr + [H][H] (hydrogen) = CC(C)(C)CCNCBr	hydrogenation of the C=N bond	-107	-71
CC(C)(C)CC=NCBr + ClCl (chlorine) = CC(C)(C)CC=NC(Cl)Br + Cl (hydrogen chloride)	chlorination of a saturated carbon	-118	-115
CC(C)(C)CC=NCBr + C (methane) = CC(C)(C)C (neopentane) + CC=NCBr	exchange of groups with methane	8	3
CC(C)(C)CC=NCBr + ClCl (chlorine) = CC(C)(CCl)CC=NCBr + Cl (hydrogen chloride)	chlorination of a saturated carbon	-123	-119
CC(C)(C)CC=NCBr + Cl (hydrogen chloride) = CC(C)(C)CC=NCCl + Br (hydrogen bromide)	exchange of bromine for chlorine	10	9
CC(C)(C)CC=NCC#N + C (methane) = C=NCC#N + CCC(C)(C)C	exchange of groups with methane	40	31
CC(C)(C)CC=NCC#N + O (water) = CC(C)(C)CC=NCC(N)=O	addition of water to the C≡N bond	-93	-45
CC(C)(C)CC=NCC#N + [H][H] (hydrogen) = CC(C)(C)CCNCC#N	hydrogenation of the C=N bond	-86	-48
CC(C)(C)CC=NCC#N + ClCl (chlorine) = CC(C)(C)C(Cl)C=NCC#N + Cl (hydrogen chloride)	chlorination of a saturated carbon	-122	-119
CC(C)(C)CC=NCC#N + C (methane) = CC (ethane) + CC(C)CC=NCC#N	exchange of groups with methane	21	14
CC(C)(C)CC=NCC#N + ClCl (chlorine) = CC(C)(CCl)CC=NCC#N + Cl (hydrogen chloride)	chlorination of a saturated carbon	-121	-117
CC(C)(C)CC=NCC(=O)O + ClCl (chlorine) = CC(C)(C)CC=NC(Cl)C(=O)O + Cl (hydrogen chloride)	chlorination of a saturated carbon	-114	-112
CC(C)(C)CC=NCC(=O)O + ClCl (chlorine) = CC(C)(CCl)CC=NCC(=O)O + Cl (hydrogen chloride)	chlorination of a saturated carbon	-122	-119
CC(C)(C)CC=NCC(=O)O = CN=CCC(C)(C)C + O=C=O (carbon dioxide)	loss of carbon dioxide	-28	-75
CC(C)(C)CC=NCC(=O)O + [H][H] (hydrogen) = CC(C)(C)CCNCC(=O)O	hydrogenation of the C=N bond	-84	-48
CC(C)(C)CC=NCC(=O)O + CO (methanol) = COC(=O)CN=CCC(C)(C)C + O (water)	esterification with methanol	-18	-13
CC(C)(C)CC=NCC(=O)O + C (methane) = CC(C)(C)C (neopentane) + CC=NCC(=O)O	exchange of groups with methane	7	3
CC(C)(C)CC=NCC(=O)O + C (methane) = CC(C)C (isobutane) + CCC=NCC(=O)O	exchange of groups with methane	21	11
CC(C)(C)CC=NCC(=O)O + CN (methylamine) = CNC(=O)CN=CCC(C)(C)C + O (water)	condensation of the acid with methylamine	-39	-37
CC(C)(C)CC=NCC(C)(C)C + ClCl (chlorine) = CC(C)(C)CN=CCC(C)(C)CCl + Cl (hydrogen chloride)	chlorination of a saturated carbon	-120	-116
CC(C)(C)CC=NCC(C)(C)C + [H][H] (hydrogen) = CC(C)(C)CCNCC(C)(C)C	hydrogenation of the C=N bond	-72	-34
CC(C)(C)CC=NCC(C)(C)C + C (methane) = CC (ethane) + CC(C)CC=NCC(C)(C)C	exchange of groups with methane	20	14
CC(C)(C)CC=NCC(C)(C)C + C (methane) = CC(C)(C)C (neopentane) + CC=NCC(C)(C)C	exchange of groups with methane	8	2
CC(C)(C)CC=NCC(C)(C)C + ClCl (chlorine) = CC(C)(C)CC=NC(Cl)C(C)(C)C + Cl (hydrogen chloride)	chlorination of a saturated carbon	-136	-133
CC(C)(C)CC=NCC(F)(F)F + [H][H] (hydrogen) = CC(C)(C)CCNCC(F)(F)F	hydrogenation of the C=N bond	-78	-40
CC(C)(C)CC=NCC(F)(F)F + C (methane) = CC(C)(C)C (neopentane) + CC=NCC(F)(F)F	exchange of groups with methane	8	2
CC(C)(C)CC=NCC(F)(F)F + ClCl (chlorine) = CC(C)(C)C(Cl)C=NCC(F)(F)F + Cl (hydrogen chloride)	chlorination of a saturated carbon	-122	-119
CC(C)(C)CC=NCC(F)(F)F + C (methane) = CC(C)C (isobutane) + CCC=NCC(F)(F)F	exchange of groups with methane	20	9
CC(C)(C)CC=NCC(F)(F)F + ClCl (chlorine) = CC(C)(CCl)CC=NCC(F)(F)F + Cl (hydrogen chloride)	chlorination of a saturated carbon	-123	-119
CC(C)(C)CC=NCC(N)=O + ClCl (chlorine) = CC(C)(C)C(Cl)C=NCC(N)=O + Cl (hydrogen chloride)	chlorination of a saturated carbon	-122	-119
CC(C)(C)CC=NCC(N)=O + O (water) = CC(C)(C)CC=NCC(=O)O + N (ammonia)	hydrolysis of the C(=O)-N bond	15	16
CC(C)(C)CC=NCC(N)=O + [H][H] (hydrogen) = CC(C)(C)CCNCC(N)=O	hydrogenation of the C=N bond	-80	-43
CC(C)(C)CC=NCC(N)=O + ClCl (chlorine) = CC(C)(C)CC=NC(Cl)C(N)=O + Cl (hydrogen chloride)	chlorination of a saturated carbon	-113	-111
CC(C)(C)CC=NCC(N)=O + C (methane) = CC(N)=O (acetamide) + CN=CCC(C)(C)C	exchange of groups with methane	24	8
CC(C)(C)CC=NCC(N)=O + C (methane) = C=NCC(N)=O + CCC(C)(C)C	exchange of groups with methane	39	28
CC(C)(C)CC=NCCO = CC(C)(C)CC=NCC=O + [H][H] (hydrogen)	loss of hydrogen from the alcohol	84	45
CC(C)(C)CC=NCCO + C (methane) = CC(C)C (isobutane) + CCC=NCCO	exchange of groups with methane	19	10
CC(C)(C)CC=NCCO = C=CN=CCC(C)(C)C + O (water)	loss of water	28	-20
CC(C)(C)CC=NCCO + [H][H] (hydrogen) = CC(C)(C)CCNCCO	hydrogenation of the C=N bond	-76	-40
CC(C)(C)CC=NCCO + C (methane) = C=NCCO + CCC(C)(C)C	exchange of groups with methane	38	28
CC(C)(C)CC=NCCO + ClCl (chlorine) = CC(C)(C)CC=NC(Cl)CO + Cl (hydrogen chloride)	chlorination of a saturated carbon	-137	-135
CC(C)(C)CC=NCCO + ClCl (chlorine) = CC(C)(C)CC=NCC(O)Cl + Cl (hydrogen chloride)	chlorination of a saturated carbon	-149	-144
CC(C)(C)CC=NCCc1ccccc1 + O[N+](=O)[O-] (nitric acid) = CC(C)(C)CC=NCCc1cccc([N+](=O)[O-])c1 + O (water)	nitration of the aromatic ring with nitric acid	-130	-123
CC(C)(C)CC=NCCc1ccccc1 + ClCl (chlorine) = CC(C)(C)CC=NCCc1ccccc1Cl + Cl (hydrogen chloride)	chlorination of the aromatic ring	-117	-117
CC(C)(C)CC=NCCc1ccccc1 + C (methane) = CC(C)C (isobutane) + CCC=NCCc1ccccc1	exchange of groups with methane	22	10
CC(C)(C)CC=NCCc1ccccc1 + O[N+](=O)[O-] (nitric acid) = CC(C)(C)CC=NCCc1ccc([N+](=O)[O-])cc1 + O (water)	nitration of the aromatic ring with nitric acid	-132	-125
CC(C)(C)CC=NCCc1ccccc1 + ClCl (chlorine) = CC(C)(C)CC=NC(Cl)Cc1ccccc1 + Cl (hydrogen chloride)	chlorination of a saturated carbon	-131	-130
CC(C)(C)CC=NCCc1ccccc1 + C (methane) = CC (ethane) + CC(C)CC=NCCc1ccccc1	exchange of groups with methane	20	13
CC(C)(C)CC=NCCc1ccccc1 + ClCl (chlorine) = CC(C)(C)CC=NCCc1cccc(Cl)c1 + Cl (hydrogen chloride)	chlorination of the aromatic ring	-126	-122
CC(C)(C)CC=NCCc1ccccc1 + [H][H] (hydrogen) = CC(C)(C)CCNCCc1ccccc1	hydrogenation of the C=N bond	-71	-36
CC(C)(C)CC=NCCl + C (methane) = C=NCCl + CCC(C)(C)C	exchange of groups with methane	41	31
CC(C)(C)CC=NCCl + ClCl (chlorine) = CC(C)(C)CC=NC(Cl)Cl + Cl (hydrogen chloride)	chlorination of a saturated carbon	-114	-112
CC(C)(C)CC=NCCl + ClCl (chlorine) = CC(C)(C)C(Cl)C=NCCl + Cl (hydrogen chloride)	chlorination of a saturated carbon	-122	-120
CC(C)(C)CC=NCCl + [H][H] (hydrogen) = CC(C)(C)CCNCCl	hydrogenation of the C=N bond	-102	-64
CC(C)(C)CC=NCCl + O (water) = CC(C)(C)CC=NCO + Cl (hydrogen chloride)	exchange of chlorine for hydroxyl	10	12
CC(C)(C)CC=NCF + ClCl (chlorine) = CC(C)(C)C(Cl)C=NCF + Cl (hydrogen chloride)	chlorination of a saturated carbon	-123	-120
CC(C)(C)CC=NCF + C (methane) = C=NCF + CCC(C)(C)C	exchange of groups with methane	36	29
CC(C)(C)CC=NCF + ClCl (chlorine) = CC(C)(C)CC=NC(F)Cl + Cl (hydrogen chloride)	chlorination of a saturated carbon	-124	-120
CC(C)(C)CC=NCF + [H][H] (hydrogen) = CC(C)(C)CCNCF	hydrogenation of the C=N bond	-91	-55
CC(C)(C)CC=NCF + C (methane) = CC (ethane) + CC(C)CC=NCF	exchange of groups with methane	20	14
CC(C)(C)CC=NCN + ClCl (chlorine) = CC(C)(CCl)CC=NCN + Cl (hydrogen chloride)	chlorination of a saturated carbon	-120	-117
CC(C)(C)CC=NCN + C (methane) = CC (ethane) + CC(C)CC=NCN	exchange of groups with methane	20	14
CC(C)(C)CC=NCN + C (methane) = CC(C)(C)C (neopentane) + CC=NCN	exchange of groups with methane	6	3
CC(C)(C)CC=NCN + ClCl (chlorine) = CC(C)(C)C(Cl)C=NCN + Cl (hydrogen chloride)	chlorination of a saturated carbon	-124	-121
CC(C)(C)CC=NCN + [H][H] (hydrogen) = CC(C)(C)CCNCN	hydrogenation of the C=N bond	-79	-42